# Heats of reaction (computed, gas phase, 298.15 K, ±4 kJ/mol)

reaction: type, ΔH (kJ/mol), ΔG (kJ/mol), log10 K
CC(=O)Oc1cccc2ccc(C(=O)O)cc12 + ClCl ⇌ CC(=O)Oc1cccc2cc(Cl)c(C(=O)O)cc12 + Cl: chlorination of the aromatic ring, -98, -95, 16.6
CC(=O)Oc1cccc2ccc(C(=O)O)cc12 + O[N+](=O)[O-] ⇌ CC(=O)Oc1c([N+](=O)[O-])ccc2ccc(C(=O)O)cc12 + O: nitration of the aromatic ring with nitric acid, -110, -101, 17.7